# Isomers, calculated (gas phase, 298.15 K)

## C3H5NO2S (±0.7 kJ/mol)

isomer: relative enthalpy (kJ/mol)
O=NO/C=C/CS: 1.5
O=NO/C=C\CS: 0.0

## C11H13NO2 (±1 kJ/mol)

COc1ccc([C@@H]2C(=O)N[C@H]2C)cc1: 0.5
COc1ccc([C@@H]2C(=O)N[C@@H]2C)cc1: 0.0

## C11H14O8S (±1.3 kJ/mol)

COC(=O)OC(=O)[C@@H]1S[C@H](O)CC[C@H]1C(=O)OC(C)=O: 17.4
COC(=O)OC(=O)[C@@H]1S[C@@H](O)CC[C@H]1C(=O)OC(C)=O: 7.2
COC(=O)OC(=O)[C@@H]1S[C@@H](O)CC[C@@H]1C(=O)OC(C)=O: 2.7
COC(=O)OC(=O)[C@@H]1S[C@H](O)CC[C@@H]1C(=O)OC(C)=O: 0.0

## C3H8N2O2S (±1.5 kJ/mol)

C[S@@](=O)C/C(N)=N/O: 222.7
NC(N)C(=O)OCS: 44.4
NCOC(=O)NCS: 0.0

## C7H10O2S (±0.8 kJ/mol)

C=C[C@@H]1C(=O)OC[C@@H]1SC: 4.8
C=C[C@@H]1C(=O)OC[C@H]1SC: 0.0

## C15H23N3O (±1.2 kJ/mol)

C=CN(Nc1cncc(/C=C\COC)c1)C(C)(C)C: 8.6
C=CN(Nc1cncc(/C=C/COC)c1)C(C)(C)C: 0.0

## C8H11BrN2O (±0.9 kJ/mol)

N#C[C@@]12C[C@@H](O)[C@@H](Br)[C@H]1CCN2: 64.8
N#C[C@@]12C[C@H](O)[C@@H](Br)[C@H]1CCN2: 56.5
N#C[C@@]12C[C@H](O)[C@@H](Br)[C@@H]1CCN2: 2.0
N#C[C@@]12C[C@@H](O)[C@H](Br)[C@@H]1CCN2: 0.0

## C10H12O2 (±0.9 kJ/mol)

C=C(/C=C\c1ccco1)CCO: 12.6
C=C(/C=C/c1ccco1)CCO: 0.0